Calculated acidities (isolated molecules, 298.15 K, ±2 kJ/mol)

NCC1CCC(C(=O)O)C1

| ion formed | atom | deprotonation enthalpy (kJ/mol) |
| --- | --- | --- |
| NCC1CCC(C(=O)[O-])C1 | O | 1434 |
| NCC1CC[C-](C(=O)O)C1 | C | 1534 |

NCC1CCC([N+](=O)[O-])C1

| ion formed | atom | deprotonation enthalpy (kJ/mol) |
| --- | --- | --- |
| NCC1CC[C-]([N+](=O)[O-])C1 | C | 1478 |
| [NH-]CC1CCC([N+](=O)[O-])C1 | N | 1601 |

O=C(O)C1CCC(C(=O)O)C1

| ion formed | atom | deprotonation enthalpy (kJ/mol) |
| --- | --- | --- |
| O=C([O-])C1CCC(C(=O)O)C1 | O | 1354 |
| O=C(O)[C-]1CCC(C(=O)O)C1 | C | 1489 |

O=C(O)C1CCC(c2ccccc2)C1

| ion formed | atom | deprotonation enthalpy (kJ/mol) |
| --- | --- | --- |
| O=C([O-])C1CCC(c2ccccc2)C1 | O | 1423 |
| O=C(O)[C-]1CCC(c2ccccc2)C1 | C | 1533 |

O=[N+]([O-])C1CCC(CO)C1

| ion formed | atom | deprotonation enthalpy (kJ/mol) |
| --- | --- | --- |
| O=[N+]([O-])[C-]1CCC(CO)C1 | C | 1473 |
| O=[N+]([O-])C1CCC(C[O-])C1 | O | 1516 |

O=[N+]([O-])C1CCC(F)C1

| ion formed | atom | deprotonation enthalpy (kJ/mol) |
| --- | --- | --- |
| O=[N+]([O-])[C-]1CCC(F)C1 | C | 1472 |